Conformers of CC(=O)[C@@H]1C[C@H](C)C(=O)O1, calculated (gas phase, atoms numbered as in the SMILES, hydrogens last, from a machine-learned potential, ±0.4 kJ/mol)

{"conformer": "1", "shape": "C1-C2-C4-C5 98°", "relative_energy_kj_per_mol": 0.00}
{"conformer": "2", "shape": "C1-C2-C4-C5 -88°", "relative_energy_kj_per_mol": 11.49}
{"conformer": "3", "shape": "C1-C2-C4-C5 -83°", "relative_energy_kj_per_mol": 12.33}